**Computed vibrations of C/C=C\C=C\OC(F)(F)F, C6H7F3O (gas phase, harmonic)**

Vibrational wavenumbers, cm⁻¹: 12, 68, 89, 104, 132, 183, 225, 324, 380, 428, 467, 477, 598, 625, 647, 704, 733, 830, 898, 932, 942, 999, 1050, 1059, 1156, 1173, 1207, 1252, 1278, 1301, 1326, 1364, 1416, 1454, 1490, 1500, 1674, 1728, 3039, 3096, 3136, 3151, 3171, 3201, 3213
Zero-point energy: 324.4 kJ/mol
Entropy at 298.15 K (vibrations below 60 cm^-1 counted as 60): 426.0 J/(mol K)
Rotational constants (GHz): 4.008, 0.463, 0.448